A distorted molecule, calculated positions (Å) and forces (eV/Å, ±0.009). Atoms in the order of the SMILES, hydrogens last

# C=C[C@H]1C(=O)OC[C@H]1C(=O)OC

Energy above the relaxed shape: 1.05 eV

atom x y z Fx Fy Fz
C1 2.24 -1.32 -0.07 0.01 -1.17 -3.88
C2 1.07 -1.11 0.54 0.02 -0.15 -0.51
C3 -0.25 -1.27 -0.15 -0.09 0.00 0.06
C4 -1.09 -2.31 0.59 0.02 0.00 -0.01
O5 -1.00 -3.50 0.52 -0.01 0.02 0.00
O6 -2.00 -1.69 1.37 -0.01 -0.02 0.01
C7 -1.88 -0.26 1.27 0.00 -0.01 -0.03
C8 -1.15 -0.02 -0.05 -0.01 -0.01 -0.01
C9 -0.37 1.27 -0.08 0.03 0.01 -0.03
O10 -0.16 1.97 0.88 0.00 0.01 0.02
O11 0.07 1.53 -1.31 -0.03 -0.02 0.01
C12 0.88 2.71 -1.42 0.02 0.01 0.01
H13 3.17 -1.20 0.46 0.14 -0.08 -0.25
H14 2.30 -1.73 -1.41 -0.20 1.38 4.56
H15 1.06 -0.79 1.58 0.08 0.00 0.02
H16 -0.10 -1.59 -1.18 0.05 0.01 0.00
H17 -2.88 0.16 1.29 0.00 0.00 0.00
H18 -1.31 0.12 2.11 0.01 0.01 0.02
H19 -1.85 -0.02 -0.88 0.01 -0.01 0.01
H20 0.31 3.58 -1.12 0.01 -0.01 -0.01
H21 1.16 2.77 -2.46 -0.01 0.00 0.00
H22 1.76 2.61 -0.79 -0.01 0.00 0.00